## Calculated electron affinities of radicals (gas phase, 298.15 K, machine-learned potential, ±0.02 eV)

radical: anion; electron affinity (eV)
C#CCC1=CC(OC)=N[N]1: C#CCc1cc(OC)n[n-]1; 2.678
[C]#CCc1cc(OC)n[nH]1: [C-]#CCc1cc(OC)n[nH]1; 3.502